## Computed bond strengths (gas phase, 298.15 K, some bonds left out, ±0.6 kcal/mol)

### NCC1(C(=O)S(=O)(=O)C2CNCC(O)C2)COC1

bond,radicals formed,bond dissociation enthalpy (kcal/mol)
O-H,NCC1(C(=O)S(=O)(=O)C2CNCC([O])C2)COC1 + [H],104.2
N-H,[NH]CC1(C(=O)S(=O)(=O)C2CNCC(O)C2)COC1 + [H],101.4
C-H,NCC1(C(=O)S(=O)(=O)C2[CH]C(O)CNC2)COC1 + [H],97.6
N-H,NCC1(C(=O)S(=O)(=O)C2C[N]CC(O)C2)COC1 + [H],97.2
C-H,NCC1(C(=O)S(=O)(=O)[C]2CNCC(O)C2)COC1 + [H],96.7
C-O,NCC1(C(=O)S(=O)(=O)C2C[CH]CNC2)COC1 + [OH],96.3
C-H,NCC1(C(=O)S(=O)(=O)C2CN[CH]C(O)C2)COC1 + [H],95.4
C-H,NCC1(C(=O)S(=O)(=O)C2CNC[C](O)C2)COC1 + [H],95.3
C-H,NCC1(C(=O)S(=O)(=O)C2CNCC(O)C2)[CH]OC1 + [H],95.2
C-H,N[CH]C1(C(=O)S(=O)(=O)C2CNCC(O)C2)COC1 + [H],91.6
C-H,NCC1(C(=O)S(=O)(=O)C2[CH]NCC(O)C2)COC1 + [H],89.9
C-N,[NH2] + [CH2]C1(C(=O)S(=O)(=O)C2CNCC(O)C2)COC1,88.2
C-C,[CH2]N + O=C([C]1COC1)S(=O)(=O)C1CNCC(O)C1,76.1
C-S,NCC1(C(=O)[S](=O)=O)COC1 + OC1C[CH]CNC1,65.8
C-S,NCC1([C]=O)COC1 + O=[S](=O)C1CNCC(O)C1,57.7

### C=CCc1ccnc(-c2ccc([N+](=O)[O-])cc2)n1

bond,radicals formed,bond dissociation enthalpy (kcal/mol)
C-C,C=CCc1ccn[c]n1 + O=[N+]([O-])c1cc[c]cc1,118.3
C-H,C=CCc1ccnc(-c2c[c]c([N+](=O)[O-])cc2)n1 + [H],115.4
C-H,C=CCc1[c]cnc(-c2ccc([N+](=O)[O-])cc2)n1 + [H],114.8
C-H,C=CCc1ccnc(-c2[c]cc([N+](=O)[O-])cc2)n1 + [H],114.5
C-H,[CH]=CCc1ccnc(-c2ccc([N+](=O)[O-])cc2)n1 + [H],111.3
C-H,C=[C]Cc1ccnc(-c2ccc([N+](=O)[O-])cc2)n1 + [H],108.5
C-H,C=CCc1c[c]nc(-c2ccc([N+](=O)[O-])cc2)n1 + [H],106.8
C-C,[CH]=C + [CH2]c1ccnc(-c2ccc([N+](=O)[O-])cc2)n1,90.6
C-C,[CH2]C=C + O=[N+]([O-])c1ccc(-c2n[c]ccn2)cc1,85.0
C-H,C=C[CH]c1ccnc(-c2ccc([N+](=O)[O-])cc2)n1 + [H],78.3

### Nc1ccc(CC(=O)c2ccccc2)cc1

bond,radicals formed,bond dissociation enthalpy (kcal/mol)
C-H,Nc1[c]cc(CC(=O)c2ccccc2)cc1 + [H],113.1
C-H,Nc1ccc(CC(=O)c2cc[c]cc2)cc1 + [H],112.7
C-H,Nc1ccc(CC(=O)c2c[c]ccc2)cc1 + [H],112.6
C-H,Nc1c[c]c(CC(=O)c2ccccc2)cc1 + [H],112.3
C-H,Nc1ccc(CC(=O)c2[c]cccc2)cc1 + [H],111.4
C-N,[NH2] + O=C(Cc1cc[c]cc1)c1ccccc1,104.3
C-C,Nc1ccc(C[C]=O)cc1 + [c]1ccccc1,98.1
C-C,Nc1cc[c]cc1 + [CH2]C(=O)c1ccccc1,98.0
N-H,[NH]c1ccc(CC(=O)c2ccccc2)cc1 + [H],90.4
C-H,Nc1ccc([CH]C(=O)c2ccccc2)cc1 + [H],81.3
C-C,[CH2]c1ccc(N)cc1 + O=[C]c1ccccc1,71.0

### CCC(C)c1cccc(C(=O)OC)c1

bond,radicals formed,bond dissociation enthalpy (kcal/mol)
C-H,CCC(C)c1cc[c]c(C(=O)OC)c1 + [H],113.9
C-H,CCC(C)c1[c]c(C(=O)OC)ccc1 + [H],113.0
C-H,CCC(C)c1c[c]cc(C(=O)OC)c1 + [H],112.7
C-H,CCC(C)c1[c]ccc(C(=O)OC)c1 + [H],112.2
C-C,CCC(C)c1c[c]ccc1 + CO[C]=O,107.8
C-C,C[CH]CC + COC(=O)c1c[c]ccc1,101.9
C-H,[CH2]C(CC)c1cccc(C(=O)OC)c1 + [H],101.6
C-H,[CH2]CC(C)c1cccc(C(=O)OC)c1 + [H],101.5
C-O,CCC(C)c1cccc([C]=O)c1 + C[O],100.5
C-H,C[CH]C(C)c1cccc(C(=O)OC)c1 + [H],99.1
C-H,[CH2]OC(=O)c1cccc(C(C)CC)c1 + [H],99.0
C-C,[CH3] + [CH2]C(C)c1cccc(C(=O)OC)c1,90.0
C-H,CC[C](C)c1cccc(C(=O)OC)c1 + [H],87.5
C-O,CCC(C)c1cccc(C([O])=O)c1 + [CH3],87.3
C-C,CC[CH]c1cccc(C(=O)OC)c1 + [CH3],77.6
C-C,[CH2]C + C[CH]c1cccc(C(=O)OC)c1,76.3